Reaction thermochemistry, calculated (isolated molecules, 298.15 K, from a machine-learned potential, ±0.03 eV)

reaction                                                                type                                               reaction enthalpy (eV)  Gibbs energy of reaction (eV)
Cc1ccncc1C(C)Cl + hydrogen chloride, Cl → CCc1cnccc1C + chlorine, ClCl  reverse of the chlorination of a saturated carbon  1.244                   1.210
CCc1cnccc1CCl + hydrogen chloride, Cl → CCc1cnccc1C + chlorine, ClCl    reverse of the chlorination of a saturated carbon  1.142                   1.116